**Computed tautomeric equilibria (gas phase, 298.15 K, from a machine-learned potential, ±0.4 kcal/mol)**

tautomer A         tautomer B            ΔH (A to B) (kcal/mol)  ΔG (A to B) (kcal/mol)  B at equilibrium (%)
C#Cc1c[nH]c(CO)n1  C#Cc1cnc(CO)[nH]1     -0.6                    -1.0                    85
C#Cc1c[nH]c(F)n1   C#Cc1cnc(F)[nH]1      -0.9                    -0.9                    83
C#Cc1c[nH]c(O)n1   C#Cc1c[nH]c(=O)[nH]1  -8.8                    -9.1                    >99
C#Cc1c[nH]c(O)n1   C#Cc1cnc(O)[nH]1      -0.9                    -0.9                    82
C#Cc1c[nH]c(S)n1   C#Cc1c[nH]c(=S)[nH]1  -6.2                    -5.2                    >99
C#Cc1c[nH]c(S)n1   C#Cc1cnc(S)[nH]1      -0.9                    -0.8                    81